Conformers, computed (gas phase, atoms numbered as in the SMILES, hydrogens last, machine-learned potential, ±0.1 kcal/mol)

NN[C@H]1CCCCC[C@](CCO)(C(N)=O)C1

conformer,shape,relative energy (kcal/mol)
1,H17-N1-N2-C3 -84°; N1-N2-C3-C4 67°; C8-C9-C10-C11 -178°; C9-C10-C11-O12 72°; C10-C11-O12-H35 -76°; hydrogen bond O12-H···O15 2.03 Å,0.00
2,H17-N1-N2-C3 -90°; N1-N2-C3-C4 165°; C8-C9-C10-C11 -168°; C9-C10-C11-O12 -75°; C10-C11-O12-H35 -178°,0.08
3,H17-N1-N2-C3 -157°; N1-N2-C3-C4 -60°; C8-C9-C10-C11 175°; C9-C10-C11-O12 67°; C10-C11-O12-H35 -62°,0.85
4,H17-N1-N2-C3 -156°; N1-N2-C3-C4 68°; C8-C9-C10-C11 -82°; C9-C10-C11-O12 61°; C10-C11-O12-H35 168°; hydrogen bond N14-H···O12 2.26 Å,1.59
5,H17-N1-N2-C3 90°; N1-N2-C3-C4 162°; C8-C9-C10-C11 -57°; C9-C10-C11-O12 -178°; C10-C11-O12-H35 68°,2.95

Fc1cc(C2CC2)on1

conformer,shape,relative energy (kcal/mol)
1,C3-C4-C5-C6 35°,0.00
2,C3-C4-C5-C6 -132°,0.93